Conformers, computed (gas phase, atoms numbered as in the SMILES, hydrogens last, from a machine-learned potential, ±0.4 kJ/mol):

C[S@@](=O)/C=C/[C@@H]1C[C@H]1[Si](C)(C)C:

conformer	shape	relative energy (kJ/mol)
1	C1-S2-C4-C5 -118°; C4-C5-C6-C7 -149°; C7-C8-Si9-C10 34°	0.00
2	C1-S2-C4-C5 120°; C4-C5-C6-C7 78°; C7-C8-Si9-C10 161°	12.39
3	C1-S2-C4-C5 124°; C4-C5-C6-C7 -9°; C7-C8-Si9-C10 28°	12.41
4	C1-S2-C4-C5 126°; C4-C5-C6-C7 7°; C7-C8-Si9-C10 -85°	12.56
5	C1-S2-C4-C5 120°; C4-C5-C6-C7 57°; C7-C8-Si9-C10 -86°	12.59

C[S@@](=O)/C=C/[C@H]1C[C@H]1[Si](C)(C)C:

conformer	shape	relative energy (kJ/mol)
1	C1-S2-C4-C5 -118°; C4-C5-C6-C7 152°; C7-C8-Si9-C10 17°	0.00
2	C1-S2-C4-C5 -117°; C4-C5-C6-C7 21°; C7-C8-Si9-C10 -112°	6.45
3	C1-S2-C4-C5 -115°; C4-C5-C6-C7 78°; C7-C8-Si9-C10 -97°	14.87

Nc1ccc(-c2cccc(-c3ccco3)c2)cc1:

conformer	shape	relative energy (kJ/mol)
1	H19-N1-C2-C3 156°; C4-C5-C6-C7 38°; C9-C10-C11-C12 180°	0.00
2	H19-N1-C2-C3 156°; C4-C5-C6-C7 142°; C9-C10-C11-C12 10°	0.08
3	H19-N1-C2-C3 -157°; C4-C5-C6-C7 38°; C9-C10-C11-C12 -171°	0.09